# Reaction thermochemistry, computed (gas phase, 298.15 K, ±3 kJ/mol)

reaction	type	ΔH (kJ/mol)	ΔG (kJ/mol)	log10 K
CC(O)=CC1CO1 + O ⇌ CC(O)C(O)C1CO1	addition of water to the C=C bond	-17	32	-5.5
CS(=O)(=O)c1cc([N+](=O)[O-])ccn1 + ClCl ⇌ O=[N+]([O-])c1ccnc(S(=O)(=O)CCl)c1 + Cl	chlorination of a saturated carbon	-96	-93	16.2
NC(=O)C1C=CC(C(N)=O)C=C1 + [H][H] ⇌ NC(=O)C1C=CC(C(N)=O)CC1	hydrogenation of the C=C bond	-109	-71	12.5
OC(O)Cc1ccc(C(F)(F)F)cc1 + ClCl ⇌ OC(O)Cc1ccc(C(F)(F)F)cc1Cl + Cl	chlorination of the aromatic ring	-117	-115	20.2
NC(=O)C=CC1CCC1 + Br ⇌ NC(=O)CC(Br)C1CCC1	addition of hydrogen bromide to the C=C bond	-73	-25	4.4
CS(=O)CC(=O)C=CO + [H][H] ⇌ CS(=O)CC(=O)CCO	hydrogenation of the C=C bond	-74	-35	6.1
COC(=O)C1CC(C(F)(F)F)CCC1=O + O ⇌ CO + O=C(O)C1CC(C(F)(F)F)CCC1=O	hydrolysis of the C(=O)-O bond	23	18	-3.1
CSCC1CCCOC1 + C ⇌ CC1CCCOC1 + CSC	exchange of groups with methane	12	5	-0.9